Computed bond dissociation enthalpy by substituent (gas phase, 298.15 K, from a machine-learned potential, ±2 kJ/mol):

substituent: molecule, product, bond dissociation enthalpy (kJ/mol)
hydroxy: O=C(OCC(F)(F)F)C(O)O, [O]C(O)C(=O)OCC(F)(F)F + [H], 450.6
fluoro: O=C(OCC(F)(F)F)C(O)F, [O]C(F)C(=O)OCC(F)(F)F + [H], 457.0
carbamoyl: NC(=O)C(O)C(=O)OCC(F)(F)F, NC(=O)C([O])C(=O)OCC(F)(F)F + [H], 457.6
trifluoromethyl: O=C(OCC(F)(F)F)C(O)C(F)(F)F, [O]C(C(=O)OCC(F)(F)F)C(F)(F)F + [H], 471.1
carboxy: O=C(O)C(O)C(=O)OCC(F)(F)F, [O]C(C(=O)O)C(=O)OCC(F)(F)F + [H], 465.6
phenyl: O=C(OCC(F)(F)F)C(O)c1ccccc1, [O]C(C(=O)OCC(F)(F)F)c1ccccc1 + [H], 460.8
dimethylamino: CN(C)C(O)C(=O)OCC(F)(F)F, CN(C)C([O])C(=O)OCC(F)(F)F + [H], 460.6
methylthio: CSC(O)C(=O)OCC(F)(F)F, CSC([O])C(=O)OCC(F)(F)F + [H], 441.0
methoxycarbonyl: COC(=O)C(O)C(=O)OCC(F)(F)F, COC(=O)C([O])C(=O)OCC(F)(F)F + [H], 467.0
acetamido: CC(=O)NC(O)C(=O)OCC(F)(F)F, CC(=O)NC([O])C(=O)OCC(F)(F)F + [H], 460.9
acetoxy: CC(=O)OC(O)C(=O)OCC(F)(F)F, CC(=O)OC([O])C(=O)OCC(F)(F)F + [H], 456.1
isopropyl: CC(C)C(O)C(=O)OCC(F)(F)F, CC(C)C([O])C(=O)OCC(F)(F)F + [H], 460.3
H: O=C(CO)OCC(F)(F)F, [O]CC(=O)OCC(F)(F)F + [H], 457.9
methoxy: COC(O)C(=O)OCC(F)(F)F, COC([O])C(=O)OCC(F)(F)F + [H], 457.7
benzyl: O=C(OCC(F)(F)F)C(O)Cc1ccccc1, [O]C(Cc1ccccc1)C(=O)OCC(F)(F)F + [H], 462.1
cyclopropyl: O=C(OCC(F)(F)F)C(O)C1CC1, [O]C(C(=O)OCC(F)(F)F)C1CC1 + [H], 462.2
methyl: CC(O)C(=O)OCC(F)(F)F, CC([O])C(=O)OCC(F)(F)F + [H], 459.6
aminomethyl: NCC(O)C(=O)OCC(F)(F)F, NCC([O])C(=O)OCC(F)(F)F + [H], 456.3
tert-butyl: CC(C)(C)C(O)C(=O)OCC(F)(F)F, CC(C)(C)C([O])C(=O)OCC(F)(F)F + [H], 455.7
bromo: O=C(OCC(F)(F)F)C(O)Br, [O]C(Br)C(=O)OCC(F)(F)F + [H], 465.7